Calculated bond dissociation enthalpy by substituent (isolated molecules, 298.15 K, ±0.03 eV)

substituent      molecule                    product                             bond dissociation enthalpy (eV)
carbamoyl        NC(=O)c1cccc2ccc(O)cc12     NC(=O)c1c[c]cc2ccc(O)cc12 + [H]     4.913
bromo            Oc1ccc2cccc(Br)c2c1         Oc1ccc2c[c]cc(Br)c2c1 + [H]         4.912
chloro           Oc1ccc2cccc(Cl)c2c1         Oc1ccc2c[c]cc(Cl)c2c1 + [H]         4.915
acetyl           CC(=O)c1cccc2ccc(O)cc12     CC(=O)c1c[c]cc2ccc(O)cc12 + [H]     4.917
mercapto         Oc1ccc2cccc(S)c2c1          Oc1ccc2c[c]cc(S)c2c1 + [H]          4.900
benzyl           Oc1ccc2cccc(Cc3ccccc3)c2c1  Oc1ccc2c[c]cc(Cc3ccccc3)c2c1 + [H]  4.899
trifluoromethyl  Oc1ccc2cccc(C(F)(F)F)c2c1   Oc1ccc2c[c]cc(C(F)(F)F)c2c1 + [H]   4.933
ethynyl          C#Cc1cccc2ccc(O)cc12        C#Cc1c[c]cc2ccc(O)cc12 + [H]        4.914
methyl           Cc1cccc2ccc(O)cc12          Cc1c[c]cc2ccc(O)cc12 + [H]          4.895
vinyl            C=Cc1cccc2ccc(O)cc12        C=Cc1c[c]cc2ccc(O)cc12 + [H]        4.898
ethyl            CCc1cccc2ccc(O)cc12         CCc1c[c]cc2ccc(O)cc12 + [H]         4.895
cyclopropyl      Oc1ccc2cccc(C3CC3)c2c1      Oc1ccc2c[c]cc(C3CC3)c2c1 + [H]      4.894

substituent      molecule                     product                              bond dissociation enthalpy (eV)
trifluoromethyl  O=C(NC(Cl)C(F)(F)F)c1ccccc1  O=C(NC(Cl)C(F)(F)F)c1[c]cccc1 + [H]  4.802
carbamoyl        NC(=O)C(Cl)NC(=O)c1ccccc1    NC(=O)C(Cl)NC(=O)c1[c]cccc1 + [H]    4.827
hydroxy          O=C(NC(O)Cl)c1ccccc1         O=C(NC(O)Cl)c1[c]cccc1 + [H]         4.812
dimethylamino    CN(C)C(Cl)NC(=O)c1ccccc1     CN(C)C(Cl)NC(=O)c1[c]cccc1 + [H]     4.806
tert-butyl       CC(C)(C)C(Cl)NC(=O)c1ccccc1  CC(C)(C)C(Cl)NC(=O)c1[c]cccc1 + [H]  4.801
isopropyl        CC(C)C(Cl)NC(=O)c1ccccc1     CC(C)C(Cl)NC(=O)c1[c]cccc1 + [H]     4.802
ethynyl          C#CC(Cl)NC(=O)c1ccccc1       C#CC(Cl)NC(=O)c1[c]cccc1 + [H]       4.811
methyl           CC(Cl)NC(=O)c1ccccc1         CC(Cl)NC(=O)c1[c]cccc1 + [H]         4.794
ethyl            CCC(Cl)NC(=O)c1ccccc1        CCC(Cl)NC(=O)c1[c]cccc1 + [H]        4.794
fluoro           O=C(NC(F)Cl)c1ccccc1         O=C(NC(F)Cl)c1[c]cccc1 + [H]         4.810
H                O=C(NCCl)c1ccccc1            O=C(NCCl)c1[c]cccc1 + [H]            4.794
bromo            O=C(NC(Cl)Br)c1ccccc1        O=C(NC(Cl)Br)c1[c]cccc1 + [H]        4.813

substituent      molecule               product                        bond dissociation enthalpy (eV)
oxiranyl         c1ccc(C2CO2)cc1        [c]1ccccc1C1CO1 + [H]          4.931
isopropenyl      C=C(C)c1ccccc1         C=C(C)c1[c]cccc1 + [H]         4.824
aminomethyl      NCc1ccccc1             NCc1[c]cccc1 + [H]             4.873
2-oxopropyl      CC(=O)Cc1ccccc1        CC(=O)Cc1[c]cccc1 + [H]        4.882
chloromethyl     ClCc1ccccc1            ClCc1[c]cccc1 + [H]            4.905
ethyl            CCc1ccccc1             CCc1[c]cccc1 + [H]             4.877
4-chlorophenyl   Clc1ccc(-c2ccccc2)cc1  Clc1ccc(-c2[c]cccc2)cc1 + [H]  4.879
trifluoromethyl  FC(F)(F)c1ccccc1       FC(F)(F)c1[c]cccc1 + [H]       4.947
4-methoxyphenyl  COc1ccc(-c2ccccc2)cc1  COc1ccc(-c2[c]cccc2)cc1 + [H]  4.874
cyano            N#Cc1ccccc1            N#Cc1[c]cccc1 + [H]            4.966
methoxycarbonyl  COC(=O)c1ccccc1        COC(=O)c1[c]cccc1 + [H]        4.929
trimethylsilyl   C[Si](C)(C)c1ccccc1    C[Si](C)(C)c1[c]cccc1 + [H]    4.796